Conformers (computed, isolated molecules, atoms numbered as in the SMILES, hydrogens last, machine-learned potential, ±0.004 eV):

**C=C[C@H](S/C=C\C(=C)C)C1CCC1**

conformer,shape,energy above the lowest (eV)
1,C1-C2-C3-S4 -119°; C2-C3-S4-C5 65°; C3-S4-C5-C6 176°; C5-C6-C7-C8 -179°; C2-C3-C10-C11 -171°,0.000
2,C1-C2-C3-S4 -117°; C2-C3-S4-C5 66°; C3-S4-C5-C6 176°; C5-C6-C7-C8 -178°; C2-C3-C10-C11 -68°,0.041
3,C1-C2-C3-S4 -119°; C2-C3-S4-C5 63°; C3-S4-C5-C6 176°; C5-C6-C7-C8 179°; C2-C3-C10-C11 55°,0.047
4,C1-C2-C3-S4 -117°; C2-C3-S4-C5 68°; C3-S4-C5-C6 177°; C5-C6-C7-C8 -179°; C2-C3-C10-C11 69°,0.063
5,C1-C2-C3-S4 -118°; C2-C3-S4-C5 -68°; C3-S4-C5-C6 -167°; C5-C6-C7-C8 179°; C2-C3-C10-C11 -68°,0.082

**C=C[C@H](S/C=C/C(=C)C)[C@@H]1CO1**

conformer,shape,energy above the lowest (eV)
1,C1-C2-C3-S4 -11°; C2-C3-S4-C5 -67°; C3-S4-C5-C6 -148°; C5-C6-C7-C8 180°; C2-C3-C10-C11 30°,0.000
2,C1-C2-C3-S4 123°; C2-C3-S4-C5 164°; C3-S4-C5-C6 -152°; C5-C6-C7-C8 180°; C2-C3-C10-C11 -89°,0.005
3,C1-C2-C3-S4 -117°; C2-C3-S4-C5 177°; C3-S4-C5-C6 -149°; C5-C6-C7-C8 180°; C2-C3-C10-C11 -88°,0.006
4,C1-C2-C3-S4 -116°; C2-C3-S4-C5 61°; C3-S4-C5-C6 152°; C5-C6-C7-C8 -178°; C2-C3-C10-C11 -90°,0.018
5,C1-C2-C3-S4 -113°; C2-C3-S4-C5 -53°; C3-S4-C5-C6 143°; C5-C6-C7-C8 -179°; C2-C3-C10-C11 150°,0.029